# Bond lengths and angles (computed, gas phase, atoms numbered as in the SMILES, hydrogens last)

## C1C[C@H]2CCOCS[C@H]2CCN1

| bond | length (Å) |
| --- | --- |
| C1-C2 | 1.528 |
| C2-C3 | 1.533 |
| C3-C4 | 1.533 |
| C4-C5 | 1.522 |
| C5-O6 | 1.427 |
| O6-C7 | 1.397 |
| C7-S8 | 1.827 |
| S8-C9 | 1.826 |
| C9-C10 | 1.529 |
| C10-C11 | 1.519 |
| C11-N12 | 1.460 |
| N12-C1 | 1.462 |
| C9-C3 | 1.539 |

| angle | value (degrees) |
| --- | --- |
| C2-C1-N12 | 113.7 |
| C1-C2-C3 | 117.1 |
| C2-C3-C4 | 109.3 |
| C2-C3-C9 | 116.1 |
| C4-C3-C9 | 111.8 |
| C3-C4-C5 | 116.2 |
| C4-C5-O6 | 110.4 |
| C5-O6-C7 | 116.3 |
| O6-C7-S8 | 114.8 |
| C7-S8-C9 | 98.8 |
| S8-C9-C10 | 111.8 |
| S8-C9-C3 | 112.0 |
| C10-C9-C3 | 113.6 |
| C9-C10-C11 | 117.0 |

## C=C[C@H](C[C@@H](C=C)B(O)O)OC

| bond | length (Å) |
| --- | --- |
| C1=C2 | 1.332 |
| C2-C3 | 1.498 |
| C3-C4 | 1.523 |
| C4-C5 | 1.538 |
| C5-C6 | 1.497 |
| C6=C7 | 1.335 |
| C5-B8 | 1.590 |
| B8-O9 | 1.363 |
| B8-O10 | 1.367 |
| C3-O11 | 1.422 |
| O11-C12 | 1.411 |

| angle | value (degrees) |
| --- | --- |
| C1-C2-C3 | 124.0 |
| C2-C3-C4 | 111.5 |
| C2-C3-O11 | 111.2 |
| C4-C3-O11 | 106.6 |
| C3-C4-C5 | 112.7 |
| C4-C5-C6 | 113.0 |
| C4-C5-B8 | 110.9 |
| C6-C5-B8 | 111.8 |
| C5-C6-C7 | 125.1 |
| C5-B8-O9 | 118.1 |
| C5-B8-O10 | 123.3 |
| O9-B8-O10 | 118.3 |
| C3-O11-C12 | 113.2 |